Proton affinities, calculated (gas phase, 298.15 K, ±0.5 kcal/mol)

C[Si](C)(C)CC(=O)ON=CCC#N:

ion formed: atom, proton affinity (kcal/mol)
C[Si](C)(C)CC(=[OH+])ON=CCC#N: O, 210.3
C[Si](C)(C)CC(=O)O[NH+]=CCC#N: N, 207.7

CC(=O)OCC=CCOC(C)=O:

CC(=O)OCC=CCOC(C)=[OH+]: O, 209.4

NC(=O)c1cnc(CO)nc1:

NC(=O)c1cnc(CO)[nH+]c1: N, 218.6
NC(=[OH+])c1cnc(CO)nc1: O, 200.3